Conformers (computed, isolated molecules, atoms numbered as in the SMILES, hydrogens last, machine-learned potential, ±0.4 kJ/mol)

CC(C)(OCS(N)(=O)=O)[C@]12SCCC[C@H]1C[C@@H](F)S[C@H]2N:

conformer: shape, ΔE (kJ/mol)
- 1: C1-C2-O4-C5 60°; C2-O4-C5-S6 158°; O4-C5-S6-N7 60°; C5-S6-N7-H30 -99°; C1-C2-C10-S11 67°, 0.0
- 2: C1-C2-O4-C5 47°; C2-O4-C5-S6 168°; O4-C5-S6-N7 -64°; C5-S6-N7-H30 111°; C1-C2-C10-S11 -67°, 1.3
- 3: C1-C2-O4-C5 48°; C2-O4-C5-S6 147°; O4-C5-S6-N7 -64°; C5-S6-N7-H30 -133°; C1-C2-C10-S11 175°, 3.6
- 4: C1-C2-O4-C5 -57°; C2-O4-C5-S6 172°; O4-C5-S6-N7 179°; C5-S6-N7-H30 -116°; C1-C2-C10-S11 -47°, 7.2
- 5: C1-C2-O4-C5 57°; C2-O4-C5-S6 -117°; O4-C5-S6-N7 -175°; C5-S6-N7-H30 -119°; C1-C2-C10-S11 67°, 7.5

CC(C)(OCS(N)(=O)=O)[C@]12SCCC[C@H]1C[C@@H](F)S[C@@H]2N:

- 1: C1-C2-O4-C5 -154°; C2-O4-C5-S6 173°; O4-C5-S6-N7 -63°; C5-S6-N7-H30 -126°; C1-C2-C10-S11 169°, 0.0
- 2: C1-C2-O4-C5 -64°; C2-O4-C5-S6 -121°; O4-C5-S6-N7 -179°; C5-S6-N7-H30 118°; C1-C2-C10-S11 -43°, 1.3
- 3: C1-C2-O4-C5 -49°; C2-O4-C5-S6 -170°; O4-C5-S6-N7 -177°; C5-S6-N7-H30 -118°; C1-C2-C10-S11 -42°, 1.6
- 4: C1-C2-O4-C5 -40°; C2-O4-C5-S6 124°; O4-C5-S6-N7 55°; C5-S6-N7-H30 -51°; C1-C2-C10-S11 77°, 6.0
- 5: C1-C2-O4-C5 -81°; C2-O4-C5-S6 151°; O4-C5-S6-N7 -65°; C5-S6-N7-H30 111°; C1-C2-C10-S11 51°, 9.8

COc1ncccc1CC(C)=O:

- 1: C1-O2-C3-N4 -1°; C7-C8-C9-C10 -84°; C8-C9-C10-C11 -70°, 0.0
- 2: C1-O2-C3-N4 -1°; C7-C8-C9-C10 -78°; C8-C9-C10-C11 -82°, 0.1
- 3: C1-O2-C3-N4 3°; C7-C8-C9-C10 -111°; C8-C9-C10-C11 -154°, 0.1
- 4: C1-O2-C3-N4 1°; C7-C8-C9-C10 118°; C8-C9-C10-C11 -34°, 0.3

N#CC[C@](N)(O)CCc1ccccc1:

- 1: C2-C3-C4-N5 177°; C3-C4-N5-H17 -64°; C3-C4-O6-H19 -65°; C3-C4-C7-C8 -71°; C4-C7-C8-C9 66°, 0.0
- 2: C2-C3-C4-N5 -66°; C3-C4-N5-H17 77°; C3-C4-O6-H19 163°; C3-C4-C7-C8 54°; C4-C7-C8-C9 174°, 1.3
- 3: C2-C3-C4-N5 -63°; C3-C4-N5-H17 80°; C3-C4-O6-H19 159°; C3-C4-C7-C8 72°; C4-C7-C8-C9 -68°, 1.4
- 4: C2-C3-C4-N5 -65°; C3-C4-N5-H17 170°; C3-C4-O6-H19 83°; C3-C4-C7-C8 170°; C4-C7-C8-C9 67°, 1.9
- 5: C2-C3-C4-N5 -60°; C3-C4-N5-H17 -60°; C3-C4-O6-H19 -171°; C3-C4-C7-C8 -169°; C4-C7-C8-C9 -58°, 5.0